Bonds broken and formed, computed (isolated molecules, 298.15 K, bond dissociation enthalpies in kJ/mol, ±2 kJ/mol)

N#CCc1ccncc1 + ClCl → Cl + N#CC(Cl)c1ccncc1: ΔH -96 kJ/mol
  broken: H-C in N#CCc1ccncc1 347, Cl-Cl in ClCl 242
  formed: H-Cl in Cl 431, C-Cl in N#CC(Cl)c1ccncc1 254

C=C(C)CC(=N)N + OO → C=C(O)CC(=N)N + CO: ΔH -221 kJ/mol
  broken: C-C in C=C(C)CC(=N)N 421, O-O in OO 210
  formed: C-O in C=C(O)CC(=N)N 468, C-O in CO 384

CC#CCC(=N)N + C → CCC(=N)N + C#CC: ΔH 27 kJ/mol
  broken: C-C in CC#CCC(=N)N 493, C-H in C 438
  formed: C-C in CCC(=N)N 346, C-H in C#CC 558

CC(=O)CC(=N)N + [H][H] → CC(C)=O + N=CN: ΔH -24 kJ/mol
  broken: C-C in CC(=O)CC(=N)N 354, H-H in [H][H] 435
  formed: C-H in CC(C)=O 403, C-H in N=CN 410

COC(=O)CC(=N)N + OO → COC(=O)CC(N)=NO + O: ΔH -163 kJ/mol
  broken: N-H in COC(=O)CC(=N)N 402, O-O in OO 210
  formed: N-O in COC(=O)CC(N)=NO 279, H-O in O 496